**Computed bond lengths and angles (isolated molecules, atoms numbered as in the SMILES, hydrogens last)**

O=C(Nc1cncc(NC/C=N/O)c1)c1snnc1CO

bond: length (Å)
O1=C2: 1.220
C2-N3: 1.357
N3-C4: 1.407
C4:C5: 1.394
C5:N6: 1.331
N6:C7: 1.327
C7:C8: 1.402
C8-N9: 1.388
N9-C10: 1.452
C10-C11: 1.498
C11=N12: 1.272
N12-O13: 1.393
C8:C14: 1.395
C2-C15: 1.492
C15:S16: 1.689
S16:N17: 1.667
N17:N18: 1.292
N18:C19: 1.365
C19-C20: 1.498
C20-O21: 1.429
C14:C4: 1.392
C19:C15: 1.379

angle: value (degrees)
O1-C2-N3: 126.0
O1-C2-C15: 119.8
N3-C2-C15: 114.2
C2-N3-C4: 127.4
N3-C4-C5: 116.6
N3-C4-C14: 123.6
C5-C4-C14: 119.8
C4-C5-N6: 122.6
C5-N6-C7: 118.0
N6-C7-C8: 123.7
C7-C8-N9: 119.2
C7-C8-C14: 118.4
N9-C8-C14: 122.4
C8-N9-C10: 120.8

O=C(Nc1cncc(NO)c1)c1ccn(C(=O)O)n1

bond: length (Å)
O1=C2: 1.217
C2-N3: 1.359
N3-C4: 1.401
C4:C5: 1.399
C5:N6: 1.324
N6:C7: 1.336
C7:C8: 1.392
C8-N9: 1.408
N9-O10: 1.420
C8:C11: 1.394
C2-C12: 1.488
C12:C13: 1.413
C13:C14: 1.368
C14:N15: 1.363
N15-C16: 1.421
C16=O17: 1.191
C16-O18: 1.324
N15:N19: 1.349
C11:C4: 1.387
N19:C12: 1.326

angle: value (degrees)
O1-C2-N3: 125.7
O1-C2-C12: 120.4
N3-C2-C12: 113.9
C2-N3-C4: 127.9
N3-C4-C5: 117.2
N3-C4-C11: 123.9
C5-C4-C11: 118.8
C4-C5-N6: 123.2
C5-N6-C7: 118.4
N6-C7-C8: 122.3
C7-C8-N9: 122.3
C7-C8-C11: 119.6
N9-C8-C11: 118.0
C8-N9-O10: 111.8

O=C(Nc1cncc2[nH]cnc12)c1cnc(Cl)nn1

bond: length (Å)
O1=C2: 1.218
C2-N3: 1.352
N3-C4: 1.396
C4:C5: 1.392
C5:N6: 1.351
N6:C7: 1.324
C7:C8: 1.394
C8:N9: 1.380
N9:C10: 1.365
C10:N11: 1.309
N11:C12: 1.381
C2-C13: 1.501
C13:C14: 1.398
C14:N15: 1.321
N15:C16: 1.333
C16-Cl17: 1.711
C16:N18: 1.328
N18:N19: 1.329
C12:C4: 1.398
N19:C13: 1.325
C12:C8: 1.393

angle: value (degrees)
O1-C2-N3: 126.3
O1-C2-C13: 120.0
N3-C2-C13: 113.8
C2-N3-C4: 127.1
N3-C4-C5: 126.6
N3-C4-C12: 116.9
C5-C4-C12: 116.4
C4-C5-N6: 123.4
C5-N6-C7: 120.4
N6-C7-C8: 119.6
C7-C8-N9: 134.9
C7-C8-C12: 120.8
N9-C8-C12: 104.4
C8-N9-C10: 106.7